Bond dissociation enthalpies, computed (gas phase, 298.15 K, ±0.5 kcal/mol)

FC(F)C1CCC(S)C1:

bond: radicals formed | bond dissociation enthalpy (kcal/mol)
C-S: FC(F)C1C[CH]CC1 + sulfanyl radical ([SH]) | 72.0
S-H: FC(F)C1CCC([S])C1 + hydrogen atom ([H]) | 87.4
C-H: FC(F)C1CC[C](S)C1 + hydrogen atom ([H]) | 91.7
C-C: F[CH]F + SC1C[CH]CC1 | 93.1
C-H: FC(F)C1C[CH]C(S)C1 + hydrogen atom ([H]) | 96.9
C-H: FC(F)C1[CH]C(S)CC1 + hydrogen atom ([H]) | 97.2
C-H: FC(F)[C]1CCC(S)C1 + hydrogen atom ([H]) | 97.5
C-H: FC(F)C1[CH]CC(S)C1 + hydrogen atom ([H]) | 97.9
C-H: F[C](F)C1CCC(S)C1 + hydrogen atom ([H]) | 101.4
C-F: fluorine atom ([F]) + F[CH]C1CCC(S)C1 | 121.7

CC(=O)CC=CB(O)O:

C-C: acetyl radical (C[C]=O) + [CH2]C=CB(O)O | 69.4
C-H: CC(=O)[CH]C=CB(O)O + hydrogen atom ([H]) | 82.3
C-C: methyl radical ([CH3]) + O=[C]CC=CB(O)O | 87.0
C-C: [CH2]C(C)=O + [CH]=CB(O)O | 95.1
C-H: [CH2]C(=O)CC=CB(O)O + hydrogen atom ([H]) | 96.3
C-H: CC(=O)CC=[C]B(O)O + hydrogen atom ([H]) | 105.4
C-H: CC(=O)C[C]=CB(O)O + hydrogen atom ([H]) | 106.0
O-H: CC(=O)CC=CB([O])O + hydrogen atom ([H]) | 118.0
C-B: [CH]=CCC(C)=O + O[B]O | 118.5
B-O: CC(=O)CC=C[B]O + hydroxyl radical ([OH]) | 152.2